Relaxed molecules, computed positions (Å). Atoms in the order of the SMILES, hydrogens last

atom x y z
C1 -0.170 -1.046 0.648
C2 -1.029 -0.488 -0.200
C3 -1.455 0.916 -0.101
C4 -2.869 1.300 -0.468
C5 -1.733 1.714 -1.352
C6 -1.290 3.134 -1.455
C7 -1.709 4.165 -0.446
C8 -2.268 4.208 -1.843
O9 0.123 -2.387 0.583
C10 1.416 -2.751 0.847
C11 1.619 -4.072 1.235
C12 2.906 -4.520 1.490
C13 3.993 -3.658 1.365
C14 3.779 -2.344 0.974
C15 2.492 -1.880 0.706
H16 0.297 -0.508 1.465
H17 -1.448 -1.097 -0.993
H18 -1.016 1.483 0.711
H19 -3.517 0.511 -0.823
H20 -3.361 2.046 0.141
H21 -1.649 1.154 -2.276
H22 -0.286 3.255 -1.841
H23 -0.984 4.913 -0.170
H24 -2.375 3.868 0.350
H25 -1.938 4.995 -2.502
H26 -3.296 3.901 -1.969
H27 0.763 -4.725 1.329
H28 3.062 -5.547 1.792
H29 4.994 -4.010 1.568
H30 4.615 -1.668 0.864
H31 2.333 -0.866 0.373

Bonds of each atom but hydrogen, with their lengths:
C1: C2 1.330, O9 1.374, H16 1.084
C2: C1 1.330, C3 1.471, H17 1.084
C3: C2 1.471, C4 1.510, C5 1.510, H18 1.083
C4: C3 1.510, C5 1.498, H19 1.081, H20 1.081
C5: C3 1.510, C4 1.498, C6 1.491, H21 1.084
C6: C5 1.491, C7 1.502, C8 1.503, H22 1.082
C7: C6 1.502, C8 1.505, H23 1.078, H24 1.080
C8: C6 1.503, C7 1.505, H25 1.078, H26 1.080
O9: C1 1.374, C10 1.369
C10: O9 1.369, C11 1.392, C15 1.392
C11: C10 1.392, C12 1.386, H27 1.081
C12: C11 1.386, C13 1.393, H28 1.082
C13: C12 1.393, C14 1.388, H29 1.080
C14: C13 1.388, C15 1.394, H30 1.081
C15: C10 1.392, C14 1.394, H31 1.079

Double bond: C1=C2
Aromatic bonds: C10:C11, C10:C15, C11:C12, C12:C13, C13:C14, C14:C15

SMILES: C(=C\[C@@H]1C[C@H]1C1CC1)/Oc1ccccc1

atom x y z
C1 0.297 -2.507 -1.796
O2 -0.230 -1.236 -1.472
C3 0.653 -0.194 -1.862
C4 0.040 1.134 -1.472
C5 0.151 1.441 0.019
O6 1.509 1.578 0.325
C7 -0.561 2.725 0.280
N8 -1.125 3.726 0.407
N9 -0.486 0.395 0.793
C10 -0.338 0.377 2.144
C11 -0.947 -0.793 2.865
O12 0.260 1.269 2.730
H13 1.240 -2.684 -1.275
H14 -0.433 -3.250 -1.489
H15 0.467 -2.592 -2.872
H16 1.626 -0.323 -1.381
H17 0.795 -0.227 -2.946
H18 -1.009 1.155 -1.769
H19 0.556 1.939 -1.992
H20 1.543 1.721 1.283
H21 -0.753 -0.439 0.291
H22 -1.547 -0.413 3.687
H23 -0.145 -1.396 3.287
H24 -1.564 -1.411 2.217

Bonds of each atom but hydrogen, with their lengths:
C1: O2 1.414, H13 1.092, H14 1.086, H15 1.093
O2: C1 1.414, C3 1.420
C3: O2 1.420, C4 1.514, H16 1.093, H17 1.094
C4: C3 1.514, C5 1.526, H18 1.090, H19 1.088
C5: C4 1.526, O6 1.399, C7 1.491, N9 1.449
O6: C5 1.399, H20 0.969
C7: C5 1.491, N8 1.156
N8: C7 1.156
N9: C5 1.449, C10 1.359, H21 1.009
C10: N9 1.359, C11 1.503, O12 1.223
C11: C10 1.503, H22 1.086, H23 1.089, H24 1.087
O12: C10 1.223

Double bond: C10=O12
Triple bond: C7#N8

SMILES: COCC[C@@](O)(C#N)NC(C)=O

atom x y z
C1 -1.175 -3.140 0.922
C2 -1.093 -2.313 -0.356
C3 -2.429 -1.626 -0.626
C4 0.026 -1.292 -0.254
F5 1.218 -1.974 0.041
C6 0.268 -0.482 -1.508
C7 1.458 0.475 -1.382
C8 1.256 1.503 -0.303
C9 1.835 1.345 0.955
C10 1.611 2.276 1.966
C11 0.800 3.380 1.730
C12 0.218 3.549 0.477
C13 0.445 2.616 -0.528
H14 -1.415 -2.500 1.772
H15 -1.959 -3.893 0.838
H16 -0.234 -3.644 1.130
H17 -0.856 -2.975 -1.194
H18 -2.454 -1.131 -1.595
H19 -3.236 -2.356 -0.604
H20 -2.637 -0.879 0.143
H21 -0.158 -0.630 0.598
H22 -0.631 0.094 -1.729
H23 0.434 -1.170 -2.340
H24 1.604 0.976 -2.341
H25 2.359 -0.101 -1.177
H26 2.462 0.482 1.142
H27 2.069 2.138 2.935
H28 0.626 4.103 2.512
H29 -0.410 4.408 0.283
H30 -0.007 2.756 -1.503

Bonds of each atom but hydrogen, with their lengths:
C1: C2 1.524, H14 1.091, H15 1.090, H16 1.088
C2: C1 1.524, C3 1.526, C4 1.518, H17 1.094
C3: C2 1.526, H18 1.088, H19 1.088, H20 1.092
C4: C2 1.518, F5 1.405, C6 1.512, H21 1.095
F5: C4 1.405
C6: C4 1.512, C7 1.532, H22 1.090, H23 1.092
C7: C6 1.532, C8 1.504, H24 1.092, H25 1.089
C8: C7 1.504, C9 1.394, C13 1.395
C9: C8 1.394, C10 1.393, H26 1.083
C10: C9 1.393, C11 1.390, H27 1.081
C11: C10 1.390, C12 1.392, H28 1.079
C12: C11 1.392, C13 1.390, H29 1.082
C13: C8 1.395, C12 1.390, H30 1.084

Aromatic bonds: C8:C9, C8:C13, C9:C10, C10:C11, C11:C12, C12:C13

SMILES: CC(C)[C@@H](F)CCc1ccccc1